A distorted molecule: calculated positions (bohr) and forces (hartree/bohr, ±0.00018); atoms in the order of the SMILES, hydrogens last

C#CC/C(Cl)=N\O

Energy above the relaxed shape: 0.1088 hartree

11
positions, forces
C -4.318 -1.994 1.160 0.0167 -0.0131 0.0167
C -2.094 -1.387 1.409 -0.0326 -0.0127 -0.0194
C 0.550 -0.687 1.228 -0.0109 -0.0439 -0.1726
C 0.966 1.820 0.084 -0.1081 -0.0709 0.1915
Cl -0.348 4.153 1.848 -0.0154 0.0274 0.0259
N 1.714 2.580 -1.778 0.1320 0.0466 -0.2539
O 2.987 0.427 -3.312 -0.1239 -0.0932 0.2125
H -6.066 -3.077 1.436 0.0157 0.0184 -0.0068
H 1.885 -1.970 -0.094 -0.0388 0.0165 0.0350
H 1.261 -0.508 2.822 0.0688 0.0035 0.1543
H 3.648 1.131 -4.521 0.0966 0.1213 -0.1834